**Reaction enthalpies from bond strengths (calculated, gas phase, 298.15 K, bond dissociation enthalpies in kJ/mol, machine-learned potential, ±2 kJ/mol)**

C=CC1CCN(CC)C1 + OO → C=C(O)C1CCN(CC)C1 + O
Broken: C-H in C=CC1CCN(CC)C1 451.8, O-O in OO 209.5
Formed: C-O in C=C(O)C1CCN(CC)C1 473.7, H-O in O 496.4
ΔH = 661.3 - 970.1 = -308.8 kJ/mol